**Calculated geometry and vibrations of COc1ccc(NCC(=O)O)cc1, C9H11NO3 (gas phase, Å, at the energy minimum)**

24
COc1ccc(NCC(=O)O)cc1 C9H11NO3
C 2.8501 3.1333 -1.3131
O 1.5874 2.8086 -1.8539
C 0.9409 1.7451 -1.2932
C 1.4202 0.9953 -0.2309
C 0.6704 -0.0771 0.2662
C -0.5565 -0.4133 -0.2939
N -1.3053 -1.5072 0.1437
C -1.0536 -2.0413 1.4513
C -2.2279 -2.8717 1.8914
O -3.3049 -2.8875 1.3578
O -1.9363 -3.5858 2.9914
C -1.0273 0.3549 -1.3699
C -0.2945 1.4159 -1.8588
H 3.5480 2.2991 -1.4100
H 2.7707 3.4159 -0.2613
H 3.2155 3.9785 -1.8869
H 2.3701 1.2206 0.2285
H 1.0736 -0.6488 1.0897
H -2.2918 -1.4511 -0.0591
H -0.1617 -2.6703 1.4695
H -0.9085 -1.2651 2.2163
H -2.7405 -4.0618 3.2335
H -1.9780 0.1053 -1.8233
H -0.6602 2.0084 -2.6851

Frequencies (harmonic, cm-1): 38, 53, 78, 95, 130, 176, 209, 266, 267, 323, 374, 424, 457, 477, 527, 538, 543, 608, 637, 653, 665, 720, 782, 806, 835, 862, 918, 925, 962, 1025, 1034, 1086, 1129, 1158, 1183, 1190, 1201, 1214, 1246, 1274, 1290, 1324, 1340, 1365, 1412, 1457, 1479, 1502, 1505, 1518, 1530, 1562, 1638, 1677, 1825, 2969, 3016, 3063, 3081, 3154, 3174, 3194, 3205, 3219, 3581, 3774
Zero-point energy: 508 kJ/mol
Entropy at 298.15 K (vibrations below 60 cm^-1 counted as 60): 461.7 J/(mol K)
Rotational constants (GHz): 2.901, 0.293, 0.268